# Proton affinities, computed (isolated molecules, 298.15 K, ±2 kJ/mol)

## CCCOC=CC(F)F

ion formed: atom | proton affinity (kJ/mol)
CCC[OH+]C=CC(F)F: O | 777

## C#CCCC(=N)C(C)C

C#CCCC(=[NH2+])C(C)C: N | 965

## FC(F)COCC1CO1

FC(F)COCC1C[OH+]1: O | 833

## O=Cc1ncnc(S)n1

O=Cc1nc(S)nc[nH+]1: N | 873
O=Cc1ncnc(S)[nH+]1: N | 858
O=Cc1nc[nH+]c(S)n1: N | 835
[OH+]=Cc1ncnc(S)n1: O | 789
O=Cc1ncnc([SH2+])n1: S | 714